Distorted molecules: computed positions (Å) and forces (kcal/mol/Å, ±0.2); atoms in the order of the SMILES, hydrogens last

c1ccc(C[C@@H]2O[C@H]2Cc2ccccc2)cc1

Energy above the relaxed shape: 15.8 kcal/mol

33
positions, forces
C 3.384 -1.470 -0.404 -251.0 -43.6 -56.1
C 2.722 -2.767 -0.308 45.5 33.8 4.9
C 1.382 -2.991 -0.610 6.2 9.2 -0.3
C 0.565 -1.949 -1.045 -1.1 -0.5 -0.1
C -0.898 -2.179 -1.326 0.0 -0.3 0.1
C -1.741 -1.540 -0.256 0.4 -0.1 0.0
O -3.138 -1.380 -0.528 0.2 0.1 0.2
C -2.319 -0.211 -0.420 -0.5 0.3 -0.2
C -2.557 0.701 0.753 0.4 -0.2 -0.2
C -1.375 1.619 0.925 0.1 0.3 -0.2
C -0.240 1.192 1.613 0.0 -0.1 0.1
C 0.883 2.006 1.708 -0.4 0.1 -0.3
C 0.885 3.262 1.108 0.3 0.0 0.4
C -0.240 3.698 0.419 0.0 -0.9 0.4
C -1.362 2.879 0.329 0.0 0.4 -0.2
C 1.115 -0.672 -1.163 8.1 -6.9 3.5
C 2.452 -0.444 -0.860 51.1 -16.6 16.9
H 4.301 -1.316 -0.201 145.4 24.6 32.4
H 3.343 -3.589 0.023 -3.1 -4.6 0.2
H 0.967 -3.986 -0.512 1.5 -0.2 0.4
H -1.181 -1.756 -2.291 0.0 0.2 -0.2
H -1.108 -3.249 -1.362 0.0 0.1 0.0
H -1.530 -1.867 0.759 0.0 -0.2 0.0
H -2.152 0.291 -1.371 0.0 0.0 0.2
H -3.466 1.281 0.588 -0.3 0.1 -0.3
H -2.710 0.091 1.643 0.0 -0.2 0.4
H -0.232 0.212 2.073 0.0 0.0 0.0
H 1.754 1.659 2.244 0.2 0.0 0.0
H 1.756 3.897 1.183 -0.1 -0.1 -0.1
H -0.248 4.674 -0.044 -0.1 0.5 -0.3
H -2.238 3.224 -0.206 -0.1 -0.1 0.0
H 0.492 0.152 -1.486 1.1 0.9 0.2
H 2.859 0.553 -0.955 -4.0 3.7 -1.9

O=C(O)CC(=O)c1ccncc1

Energy above the relaxed shape: 27.2 kcal/mol

19
positions, forces
O 2.268 -2.046 0.754 -7.8 22.3 28.7
C 2.038 -0.897 1.071 7.6 22.2 -81.8
O 1.688 -0.400 2.250 -0.5 -28.3 9.2
C 2.107 0.283 -0.072 15.1 8.9 132.1
C 0.917 1.171 0.082 -26.5 16.7 -25.3
O 0.988 2.356 0.409 -2.1 -43.6 -5.6
C -0.425 0.524 -0.305 -10.4 47.1 16.3
C -0.620 -0.727 -0.854 196.2 -7.7 25.3
C -1.788 -1.191 -1.096 -133.3 -88.6 -39.9
N -2.920 -0.508 -0.942 -7.9 21.9 0.9
C -2.775 0.763 -0.520 -41.4 -21.9 10.0
C -1.592 1.296 -0.121 50.1 25.2 -4.9
H 1.590 -1.197 2.808 0.7 12.1 3.6
H 2.975 0.881 0.237 -2.4 -2.2 -6.3
H 2.307 -0.203 -0.933 2.1 -30.6 -68.1
H 0.314 -1.441 -0.996 -46.3 36.1 4.9
H -1.946 -2.255 -1.440 7.9 30.3 7.6
H -3.699 1.310 -0.339 3.2 -1.2 -7.9
H -1.486 2.349 0.193 -4.3 -18.6 1.2

Cc1ccc(C[C@@H](N)C#N)cc1

Energy above the relaxed shape: 86.2 kcal/mol

24
positions, forces
C -0.322 -3.629 -0.960 -37.0 -126.9 -66.3
C -0.600 -2.366 -0.626 250.7 98.2 181.8
C 0.791 -1.823 0.400 -53.2 7.3 -24.5
C 0.814 -0.549 0.958 15.9 -51.2 -13.4
C -0.233 0.346 0.740 -41.1 10.2 -18.5
C -0.186 1.735 1.315 -1.3 -0.1 -0.7
C 0.403 2.767 0.342 0.4 0.0 -0.3
N 1.756 2.391 -0.037 -0.3 0.0 0.3
C -0.500 2.953 -0.818 1.3 -0.5 2.0
N -1.190 3.095 -1.735 -1.2 0.4 -1.6
C -1.304 -0.069 -0.051 30.2 31.1 30.8
C -1.323 -1.342 -0.608 -136.8 38.4 -63.3
H -0.895 -3.655 -1.885 -2.6 -34.5 -17.0
H 0.680 -4.001 -1.165 2.2 16.5 3.9
H -0.794 -4.320 -0.259 0.6 -5.2 -2.2
H 1.614 -2.502 0.584 0.0 -4.2 -2.5
H 1.654 -0.244 1.570 1.3 -0.1 0.3
H 0.442 1.749 2.204 0.2 -0.1 0.2
H -1.188 2.060 1.597 0.3 0.0 0.0
H 0.452 3.727 0.854 0.0 0.1 0.2
H 1.741 1.505 -0.529 0.3 0.1 -0.2
H 2.153 3.079 -0.663 0.1 -0.3 -0.2
H -2.126 0.609 -0.240 0.6 -3.0 -1.0
H -2.163 -1.642 -1.221 -30.5 23.9 -7.6

CS(=O)(=O)C=C=Cc1ccc(N)cc1

Energy above the relaxed shape: 38.0 kcal/mol

25
positions, forces
C -2.520 2.091 0.830 17.3 13.4 38.5
S -3.789 0.865 0.850 108.9 -31.8 -40.6
O -3.831 0.264 2.118 -8.6 -13.0 38.5
O -4.918 1.368 0.222 -64.5 24.9 -28.3
C -2.988 -0.391 -0.271 -78.1 13.9 44.4
C -1.953 -0.253 -0.972 37.3 11.9 -6.1
C -0.797 0.000 -1.492 26.0 14.8 -36.6
C 0.504 -0.305 -0.912 -7.7 -29.3 38.5
C 1.699 -0.150 -1.546 22.1 64.1 -86.8
C 2.964 -0.352 -1.032 23.7 29.8 -105.6
C 3.019 -0.943 0.142 113.8 -24.2 101.5
N 4.282 -1.119 0.834 19.3 45.7 -93.9
C 1.968 -1.141 0.921 -149.7 10.4 -36.0
C 0.643 -0.856 0.357 49.7 -14.7 39.8
H -2.334 2.524 -0.156 -9.1 -3.7 4.5
H -2.955 2.852 1.552 19.6 -14.2 -19.7
H -1.539 1.653 1.228 -36.0 13.6 -9.1
H -3.637 -1.224 -0.346 -12.3 -21.4 0.1
H -0.786 0.479 -2.476 1.2 -3.3 4.7
H 1.686 0.389 -2.539 -3.1 -18.7 21.5
H 3.908 -0.074 -1.678 -47.0 -15.6 35.0
H 4.382 -1.847 1.450 -9.8 -46.6 38.9
H 5.008 -1.256 0.106 -10.5 6.7 21.1
H 1.991 -1.501 1.895 8.2 -13.9 32.8
H -0.196 -1.080 0.986 -10.7 1.2 3.0

O/C(=C/Oc1ccccc1)CCl

Energy above the relaxed shape: 8.4 kcal/mol

21
positions, forces
O 0.113 -3.273 1.918 15.7 27.2 -36.1
C -0.108 -2.490 0.744 -23.1 -66.7 67.5
C 0.579 -1.410 0.609 41.4 66.6 -21.5
O 0.518 -0.699 -0.593 -0.8 -3.5 12.4
C 0.467 0.670 -0.485 5.2 21.9 2.6
C 0.817 1.405 -1.653 -16.8 -48.3 35.7
C 0.718 2.766 -1.595 16.5 33.4 -52.1
C 0.346 3.469 -0.475 -10.6 -14.1 34.4
C 0.010 2.719 0.680 11.9 22.0 -26.4
C 0.092 1.346 0.712 9.9 -10.8 -51.2
C -1.116 -2.972 -0.187 -0.4 -15.2 -13.4
Cl -2.647 -3.349 0.642 -4.6 -0.3 3.3
H -0.700 -3.707 2.146 -15.7 -4.7 0.4
H 1.310 -1.033 1.321 -5.2 -6.0 -1.2
H 1.076 0.808 -2.526 0.8 11.4 2.0
H 0.970 3.314 -2.531 -4.6 -7.0 19.6
H 0.307 4.555 -0.440 -0.6 -7.2 -3.8
H -0.306 3.250 1.539 -5.1 7.4 17.9
H -0.177 0.804 1.571 -6.7 -13.5 20.8
H -0.791 -3.897 -0.665 -2.8 2.1 -0.4
H -1.305 -2.212 -0.916 -4.4 5.4 -10.6

CS(=O)(=O)NC(=O)NC1CCC1

Energy above the relaxed shape: 20.0 kcal/mol

24
positions, forces
C 1.980 -2.207 -1.559 11.3 -63.9 -11.5
S 2.708 -1.105 -0.461 -22.6 0.3 56.5
O 2.191 -1.386 0.878 9.4 13.2 -47.5
O 4.095 -1.113 -0.672 32.3 0.3 -7.4
N 2.225 0.394 -0.955 -17.6 -24.3 25.2
C 0.927 0.875 -1.002 -44.5 0.6 45.2
O 0.543 1.773 -1.716 16.0 -0.7 -15.9
N 0.119 0.297 -0.056 -11.9 -8.3 10.7
C -1.243 0.791 0.147 1.0 -31.2 30.4
C -1.555 1.700 1.354 -4.7 31.3 -34.0
C -2.947 1.064 1.476 23.9 -21.0 41.2
C -2.353 -0.147 0.764 83.5 -6.1 65.6
H 0.921 -2.156 -1.588 -23.6 5.0 10.4
H 2.308 -2.104 -2.586 11.0 9.9 0.2
H 2.286 -3.262 -1.232 -9.8 36.1 -5.7
H 2.801 0.779 -1.625 36.5 21.2 -37.1
H 0.533 -0.298 0.674 -4.9 12.0 -14.5
H -1.572 1.134 -0.796 -9.3 18.8 -17.7
H -1.549 2.760 1.146 4.5 9.0 1.7
H -0.868 1.492 2.143 4.6 -7.1 17.4
H -3.707 1.567 0.927 -11.3 9.7 -7.9
H -3.236 0.862 2.530 -5.8 6.1 -19.5
H -1.832 -0.839 1.594 -26.3 30.8 -42.6
H -2.884 -0.719 0.120 -41.5 -41.9 -43.0

C=C(CO/C=C\[C@@H]1CO1)[N+](=O)[O-]

Energy above the relaxed shape: 29.1 kcal/mol

21
positions, forces
C 1.151 -0.297 1.805 10.9 -0.6 -53.7
C -0.073 -0.061 2.270 64.8 1.6 -9.0
C -1.195 0.471 1.477 -48.1 -0.4 -6.0
O -0.939 0.690 0.078 0.3 -39.7 21.8
C -0.938 -0.524 -0.628 35.4 64.8 -23.8
C -0.245 -0.587 -1.767 -5.8 22.5 4.0
C 0.577 0.517 -2.351 -3.2 -43.2 33.2
C 0.839 0.540 -3.773 90.4 135.1 70.7
O 1.846 0.024 -2.874 -11.0 2.0 6.2
N -0.290 -0.299 3.723 36.7 -6.1 -105.4
O 0.540 -0.763 4.408 64.1 -22.8 45.9
O -1.399 -0.102 3.989 -134.6 28.9 58.7
H 1.419 -0.168 0.691 -16.4 -2.1 45.9
H 1.935 -0.706 2.414 0.5 0.6 8.6
H -1.540 1.430 1.859 2.4 -0.7 2.0
H -2.056 -0.239 1.607 12.5 14.3 -6.1
H -1.563 -1.296 -0.327 -23.6 -26.6 21.8
H -0.376 -1.470 -2.317 2.1 -25.0 -18.5
H 0.637 1.327 -1.643 4.7 16.2 -12.6
H 1.240 1.524 -4.174 -25.7 -31.0 1.1
H 0.488 -0.140 -4.358 -56.3 -88.0 -84.8